**Conformers (calculated, gas phase, atoms numbered as in the SMILES, hydrogens last, ±0.004 eV)**

C=C(C)C[C@H](CO)CCO:

conformer: shape | ΔE (eV)
- 1: C1-C2-C4-C5 118°; C2-C4-C5-C6 -49°; C4-C5-C6-O7 -51°; C5-C6-O7-H21 75°; C4-C5-C8-C9 64°; hydrogen bond O10-H···O7 1.86 Å | 0.000
- 2: C1-C2-C4-C5 120°; C2-C4-C5-C6 -63°; C4-C5-C6-O7 159°; C5-C6-O7-H21 -177°; C4-C5-C8-C9 175°; hydrogen bond O10-H···O7 2.03 Å | 0.037
- 3: C1-C2-C4-C5 19°; C2-C4-C5-C6 -169°; C4-C5-C6-O7 -51°; C5-C6-O7-H21 -57°; C4-C5-C8-C9 46°; hydrogen bond O7-H···O10 1.85 Å | 0.091
- 4: C1-C2-C4-C5 -17°; C2-C4-C5-C6 -68°; C4-C5-C6-O7 -52°; C5-C6-O7-H21 173°; C4-C5-C8-C9 57°; hydrogen bond O10-H···O7 1.85 Å | 0.101
- 5: C1-C2-C4-C5 114°; C2-C4-C5-C6 -59°; C4-C5-C6-O7 73°; C5-C6-O7-H21 -69°; C4-C5-C8-C9 -64° | 0.118

C=C(C)C[C@H](CO)[S@](C)=O:

- 1: C1-C2-C4-C5 -111°; C2-C4-C5-C6 -175°; C4-C5-C6-O7 167°; C5-C6-O7-H21 63°; C4-C5-S8-C9 -97°; hydrogen bond O7-H···O10 1.91 Å | 0.000
- 2: C1-C2-C4-C5 -81°; C2-C4-C5-C6 -60°; C4-C5-C6-O7 -51°; C5-C6-O7-H21 -59°; C4-C5-S8-C9 -161°; hydrogen bond O7-H···O10 1.93 Å | 0.036
- 3: C1-C2-C4-C5 15°; C2-C4-C5-C6 -169°; C4-C5-C6-O7 -176°; C5-C6-O7-H21 75°; C4-C5-S8-C9 -141°; hydrogen bond O7-H···O10 1.99 Å | 0.047
- 4: C1-C2-C4-C5 -16°; C2-C4-C5-C6 -71°; C4-C5-C6-O7 -50°; C5-C6-O7-H21 -61°; C4-C5-S8-C9 -161°; hydrogen bond O7-H···O10 1.94 Å | 0.062
- 5: C1-C2-C4-C5 -110°; C2-C4-C5-C6 39°; C4-C5-C6-O7 162°; C5-C6-O7-H21 59°; C4-C5-S8-C9 -85°; hydrogen bond O7-H···O10 1.94 Å | 0.089

C=C(C)C[C@H](CO)[S@@](C)=O:

- 1: C1-C2-C4-C5 -127°; C2-C4-C5-C6 177°; C4-C5-C6-O7 164°; C5-C6-O7-H21 56°; C4-C5-S8-C9 55°; hydrogen bond O7-H···O10 1.91 Å | 0.000
- 2: C1-C2-C4-C5 -4°; C2-C4-C5-C6 -78°; C4-C5-C6-O7 162°; C5-C6-O7-H21 58°; C4-C5-S8-C9 55°; hydrogen bond O7-H···O10 1.95 Å | 0.034
- 3: C1-C2-C4-C5 -118°; C2-C4-C5-C6 -94°; C4-C5-C6-O7 165°; C5-C6-O7-H21 55°; C4-C5-S8-C9 59°; hydrogen bond O7-H···O10 1.93 Å | 0.070
- 4: C1-C2-C4-C5 -25°; C2-C4-C5-C6 -64°; C4-C5-C6-O7 -48°; C5-C6-O7-H21 -55°; C4-C5-S8-C9 -48°; hydrogen bond O7-H···O10 1.99 Å | 0.077
- 5: C1-C2-C4-C5 -100°; C2-C4-C5-C6 51°; C4-C5-C6-O7 -81°; C5-C6-O7-H21 70°; C4-C5-S8-C9 -175° | 0.125

C=C(C)C[C@H](CO)[Si](C)(C)C:

- 1: C1-C2-C4-C5 115°; C2-C4-C5-C6 -61°; C4-C5-C6-O7 73°; C5-C6-O7-H22 -65°; C4-C5-Si8-C9 -54° | 0.000
- 2: C1-C2-C4-C5 -123°; C2-C4-C5-C6 -171°; C4-C5-C6-O7 -69°; C5-C6-O7-H22 176°; C4-C5-Si8-C9 161° | 0.028
- 3: C1-C2-C4-C5 119°; C2-C4-C5-C6 -54°; C4-C5-C6-O7 -176°; C5-C6-O7-H22 -175°; C4-C5-Si8-C9 -38° | 0.039
- 4: C1-C2-C4-C5 -123°; C2-C4-C5-C6 -173°; C4-C5-C6-O7 59°; C5-C6-O7-H22 -180°; C4-C5-Si8-C9 44° | 0.057
- 5: C1-C2-C4-C5 -8°; C2-C4-C5-C6 -73°; C4-C5-C6-O7 166°; C5-C6-O7-H22 -174°; C4-C5-Si8-C9 -63° | 0.121

C=C(C)C[C@H](CO)c1ccc(N)cc1:

- 1: C1-C2-C4-C5 120°; C2-C4-C5-C6 -60°; C4-C5-C6-O7 178°; C5-C6-O7-H25 55°; C4-C5-C8-C9 57° | 0.000
- 2: C1-C2-C4-C5 -130°; C2-C4-C5-C6 178°; C4-C5-C6-O7 -65°; C5-C6-O7-H25 -61°; C4-C5-C8-C9 -144° | 0.010
- 3: C1-C2-C4-C5 5°; C2-C4-C5-C6 -173°; C4-C5-C6-O7 -64°; C5-C6-O7-H25 -60°; C4-C5-C8-C9 -152° | 0.035
- 4: C1-C2-C4-C5 119°; C2-C4-C5-C6 -51°; C4-C5-C6-O7 -50°; C5-C6-O7-H25 78°; C4-C5-C8-C9 70° | 0.040
- 5: C1-C2-C4-C5 102°; C2-C4-C5-C6 -166°; C4-C5-C6-O7 -65°; C5-C6-O7-H25 -65°; C4-C5-C8-C9 47° | 0.061

C=C[C@H](C)CO:

- 1: C1-C2-C3-C4 -132°; C2-C3-C5-O6 -62°; C3-C5-O6-H16 49° | 0.000
- 2: C1-C2-C3-C4 11°; C2-C3-C5-O6 65°; C3-C5-O6-H16 -52° | 0.029
- 3: C1-C2-C3-C4 -121°; C2-C3-C5-O6 -178°; C3-C5-O6-H16 180° | 0.067
- 4: C1-C2-C3-C4 -121°; C2-C3-C5-O6 -179°; C3-C5-O6-H16 68° | 0.069
- 5: C1-C2-C3-C4 3°; C2-C3-C5-O6 -170°; C3-C5-O6-H16 -178° | 0.070

16
C=C[C@H](C)CO conformer 1, 0.000 eV
C -0.2199 -0.1200 2.2031
C -0.3274 -0.5349 0.9404
C -0.1875 0.3449 -0.2640
C -1.3273 0.1133 -1.2501
C 1.1540 0.0709 -0.9400
O 2.2568 0.3750 -0.1095
H -0.3082 -0.8069 3.0324
H -0.0528 0.9241 2.4345
H -0.4959 -1.5900 0.7408
H -0.1833 1.3875 0.0630
H -1.3413 -0.9262 -1.5812
H -2.2899 0.3305 -0.7908
H -1.2173 0.7456 -2.1308
H 1.1872 -0.9753 -1.2677
H 1.2564 0.6998 -1.8234
H 2.0965 -0.0384 0.7434

16
C=C[C@H](C)CO conformer 2, 0.029 eV
C 1.2738 -1.3409 0.8942
C -0.0029 -1.1309 0.5720
C -0.5054 -0.1809 -0.4781
C 0.5815 0.3746 -1.3850
C -1.2793 0.9446 0.2140
O -0.4556 1.7374 1.0485
H 1.5417 -2.0267 1.6849
H 2.0818 -0.8509 0.3695
H -0.7725 -1.6526 1.1337
H -1.2368 -0.7219 -1.0880
H 1.1329 -0.4276 -1.8733
H 0.1395 1.0045 -2.1560
H 1.2845 0.9864 -0.8225
H -1.6915 1.6231 -0.5315
H -2.1126 0.5204 0.7839
H 0.0207 1.1415 1.6335

16
C=C[C@H](C)CO conformer 3, 0.067 eV
C -0.8380 -1.0878 -2.0218
C -0.0174 -0.3388 -1.2873
C -0.2736 0.0711 0.1311
C -0.3042 1.5913 0.2630
C 0.7954 -0.5313 1.0288
O 0.5059 -0.1728 2.3731
H -0.6023 -1.3471 -3.0437
H -1.7721 -1.4554 -1.6172
H 0.9093 0.0192 -1.7279
H -1.2366 -0.3381 0.4464
H -0.4606 1.8837 1.2986
H 0.6419 2.0200 -0.0738
H -1.1008 2.0118 -0.3485
H 1.7782 -0.1488 0.7301
H 0.7998 -1.6181 0.9100
H 1.1750 -0.5588 2.9392

16
C=C[C@H](C)CO conformer 4, 0.069 eV
C -0.9968 -2.1474 0.4385
C -0.9953 -0.8586 0.1019
C 0.1987 0.0443 0.1637
C -0.0614 1.2379 1.0771
C 0.5513 0.5076 -1.2487
O 1.6932 1.3483 -1.2919
H -1.8922 -2.7475 0.3667
H -0.0997 -2.6338 0.7993
H -1.9165 -0.4032 -0.2508
H 1.0454 -0.5326 0.5511
H 0.7856 1.9203 1.0697
H -0.9396 1.7880 0.7343
H -0.2460 0.9123 2.0994
H 0.6819 -0.3612 -1.8993
H -0.2680 1.1046 -1.6509
H 2.4594 0.8210 -1.0601